Enthalpies of isomers of C6H11Br (computed, gas phase, 298.15 K, ±0.3 kcal/mol)

isomer	relative enthalpy (kcal/mol)
BrC1CCCCC1	0.0
C=CC[C@H](C)CBr	20.0
C=C[C@H](Br)CCC	20.3